Calculated conformers (isolated molecules, atoms numbered as in the SMILES, hydrogens last, ±0.4 kJ/mol)

**COCC/C(=N\O)[S@@](C)=O**

| conformer | shape | energy above the lowest (kJ/mol) |
| --- | --- | --- |
| 1 | C1-O2-C3-C4 -74°; O2-C3-C4-C5 -63°; C3-C4-C5-N6 -79°; C5-N6-O7-H18 -177°; C4-C5-S8-C9 -104° | 0.0 |
| 2 | C1-O2-C3-C4 -178°; O2-C3-C4-C5 -179°; C3-C4-C5-N6 80°; C5-N6-O7-H18 180°; C4-C5-S8-C9 -81° | 5.8 |
| 3 | C1-O2-C3-C4 80°; O2-C3-C4-C5 58°; C3-C4-C5-N6 85°; C5-N6-O7-H18 179°; C4-C5-S8-C9 -135° | 6.3 |
| 4 | C1-O2-C3-C4 -179°; O2-C3-C4-C5 58°; C3-C4-C5-N6 80°; C5-N6-O7-H18 178°; C4-C5-S8-C9 -144° | 8.5 |

**COCC/C(=N/O)c1cccs1**

| conformer | shape | energy above the lowest (kJ/mol) |
| --- | --- | --- |
| 1 | C1-O2-C3-C4 -179°; O2-C3-C4-C5 176°; C3-C4-C5-N6 102°; C5-N6-O7-H20 -177°; C4-C5-C8-C9 166° | 0.0 |
| 2 | C1-O2-C3-C4 178°; O2-C3-C4-C5 -62°; C3-C4-C5-N6 113°; C5-N6-O7-H20 -177°; C4-C5-C8-C9 157° | 2.8 |
| 3 | C1-O2-C3-C4 -67°; O2-C3-C4-C5 -52°; C3-C4-C5-N6 109°; C5-N6-O7-H20 -177°; C4-C5-C8-C9 160° | 3.3 |
| 4 | C1-O2-C3-C4 -80°; O2-C3-C4-C5 178°; C3-C4-C5-N6 99°; C5-N6-O7-H20 -178°; C4-C5-C8-C9 166° | 4.1 |

**COCC/C(S)=N/O**

| conformer | shape | energy above the lowest (kJ/mol) |
| --- | --- | --- |
| 1 | C1-O2-C3-C4 178°; O2-C3-C4-C5 -80°; C3-C4-C5-S6 61°; C4-C5-S6-H16 -6°; C5-N7-O8-H17 179° | 0.0 |
| 2 | C1-O2-C3-C4 -180°; O2-C3-C4-C5 -179°; C3-C4-C5-S6 73°; C4-C5-S6-H16 -178°; C5-N7-O8-H17 179° | 1.5 |
| 3 | C1-O2-C3-C4 -176°; O2-C3-C4-C5 62°; C3-C4-C5-S6 59°; C4-C5-S6-H16 179°; C5-N7-O8-H17 -179° | 2.2 |
| 4 | C1-O2-C3-C4 66°; O2-C3-C4-C5 53°; C3-C4-C5-S6 68°; C4-C5-S6-H16 -176°; C5-N7-O8-H17 -180° | 4.5 |
| 5 | C1-O2-C3-C4 -74°; O2-C3-C4-C5 -175°; C3-C4-C5-S6 75°; C4-C5-S6-H16 -176°; C5-N7-O8-H17 179° | 6.0 |

17
COCC/C(S)=N/O conformer 1, 0.0 kJ/mol
C 2.0599 1.1585 1.4222
O 1.3705 0.1113 0.7755
C -0.0161 0.1569 1.0480
C -0.7137 -0.9570 0.2877
C -0.9685 -0.6655 -1.1610
S 0.3447 -0.3598 -2.2856
N -2.1902 -0.6688 -1.5425
O -2.2828 -0.3972 -2.9164
H 1.7043 2.1337 1.0785
H 3.1129 1.0527 1.1801
H 1.9306 1.0984 2.5066
H -0.4249 1.1329 0.7621
H -0.1792 0.0236 2.1231
H -0.1135 -1.8637 0.3817
H -1.6860 -1.1446 0.7412
H 1.2801 -0.3721 -1.3283
H -3.2282 -0.4393 -3.0729

17
COCC/C(S)=N/O conformer 2, 1.5 kJ/mol
C -3.0971 -0.3745 0.3849
O -1.8437 -0.2605 1.0181
C -0.8133 -0.0490 0.0825
C 0.4912 0.0579 0.8514
C 1.6554 0.3162 -0.0554
S 1.7578 1.9296 -0.7383
N 2.4640 -0.6528 -0.2677
O 3.4983 -0.3035 -1.1503
H -3.3457 0.5391 -0.1637
H -3.8388 -0.5404 1.1602
H -3.1103 -1.2166 -0.3136
H -1.0038 0.8656 -0.4916
H -0.7614 -0.8841 -0.6265
H 0.4061 0.8629 1.5823
H 0.6756 -0.8725 1.3840
H 2.8517 1.6945 -1.4698
H 4.0143 -1.1118 -1.1864

17
COCC/C(S)=N/O conformer 3, 2.2 kJ/mol
C 1.9517 -1.2096 1.4028
O 0.7603 -0.5120 1.1239
C -0.0873 -1.2518 0.2815
C -1.2908 -0.3939 -0.0554
C -0.9280 0.8598 -0.7931
S -0.0963 0.6449 -2.3248
N -1.2653 1.9729 -0.2623
O -0.8902 3.0767 -1.0453
H 2.5071 -1.4193 0.4837
H 2.5530 -0.5777 2.0490
H 1.7464 -2.1559 1.9130
H 0.4492 -1.5447 -0.6299
H -0.4186 -2.1701 0.7806
H -1.9802 -0.9819 -0.6652
H -1.8025 -0.0997 0.8589
H -0.0093 1.9490 -2.6035
H -1.1992 3.8132 -0.5139

17
COCC/C(S)=N/O conformer 4, 4.5 kJ/mol
C 1.2481 -0.3462 1.8156
O -0.1195 -0.0149 1.7021
C -0.3442 1.1798 0.9953
C 0.0540 1.1041 -0.4791
C -0.5678 -0.0650 -1.1784
S -2.3067 -0.0017 -1.3918
N 0.2132 -1.0088 -1.5472
O -0.4743 -2.0604 -2.1738
H 1.8218 0.4948 2.2191
H 1.3118 -1.1839 2.5037
H 1.6738 -0.6445 0.8556
H -1.4109 1.3780 1.0853
H 0.2010 2.0085 1.4631
H -0.2562 2.0315 -0.9654
H 1.1333 1.0183 -0.5891
H -2.4135 -1.2179 -1.9359
H 0.2362 -2.6717 -2.3791